## Bond strengths of CP(C)CC(F)CC=O (calculated, gas phase, 298.15 K, from a machine-learned potential, ±2 kJ/mol)

bond	radicals formed	bond dissociation enthalpy (kJ/mol)
C-F	CP(C)C[CH]CC=O + fluorine atom, [F]	473
C-H	[CH2]P(C)CC(F)CC=O + hydrogen atom, [H]	412
C-H	CP(C)C[C](F)CC=O + hydrogen atom, [H]	408
C-H	CP(C)[CH]C(F)CC=O + hydrogen atom, [H]	402
C-H	CP(C)CC(F)[CH]C=O + hydrogen atom, [H]	387
C-H	CP(C)CC(F)C[C]=O + hydrogen atom, [H]	376
C-C	[CH2]P(C)C + O=CC[CH]F	365
C-C	[CH2]C(F)CP(C)C + formyl radical, [CH]=O	354
C-C	CP(C)C[CH]F + [CH2]C=O	348
C-P	methyl radical, [CH3] + C[P]CC(F)CC=O	314
C-P	C[P]C + [CH2]C(F)CC=O	310